Geometry (computed, gas phase, Å, at the energy minimum)

34
C10H17F2N3OS
H 3.2018 -0.3322 -1.5032
H -3.3072 2.7349 2.0103
H 2.0050 -4.2371 1.9926
C -1.1030 1.6978 0.1131
N 0.3450 2.8067 -1.6448
H -2.6086 0.5076 1.1680
H -1.7194 2.9980 -1.4757
H -0.8427 2.4614 2.1327
H 0.0186 -2.9791 -0.9583
C 1.2838 -3.8199 1.2957
C 1.8502 -3.6666 -0.1059
N 2.3159 -0.7454 0.1254
H 1.4502 -2.3178 -1.7680
H 0.3983 -4.4513 1.2607
H -1.1567 1.4225 -2.0059
C 1.0287 -2.6032 -0.8067
C -1.2141 2.8127 1.1719
F 1.7645 -4.8735 -0.7820
H -0.7533 3.7721 0.9381
H 2.2614 -0.0087 0.8248
F -1.1819 -0.9463 -0.6884
C -0.1047 -0.4294 -0.0533
C 1.0163 -1.4203 0.1450
H 0.5527 3.5908 -1.0404
C -0.9509 2.2402 -1.3120
C -2.5681 1.3057 0.4282
O 2.3848 -0.0089 -1.1165
H 1.0704 2.1170 -1.4871
H -3.1768 3.4171 0.3835
H -3.1960 1.0404 -0.4208
H 2.9007 -3.3858 -0.0692
C -2.7520 2.6948 1.0775
N -0.0347 0.7470 0.3519
S 0.8217 -2.1413 1.8186

Structure: NCC1(/N=C(\F)[C@]2(NO)C[C@H](F)CS2)CCC1

47
C17H23ClN4O2
H -2.3048 -3.3080 -3.4991
C 2.9451 2.5645 0.2734
C 2.3223 0.2853 0.3259
H -2.1437 -5.1799 0.7406
C 1.5612 6.4599 0.3223
N 0.7079 5.4527 0.4974
H -4.7861 -1.7916 -3.0409
C -3.7835 -2.1078 -1.0407
H 3.2239 0.1502 -0.2684
O 4.1231 2.2942 0.2810
Cl -2.1755 -0.9756 -3.6006
C -2.3462 -2.5977 -1.3500
H 2.9166 -1.1282 1.7917
C 1.1531 -0.4761 -0.2658
H 3.3939 0.5195 2.1697
H 4.4434 4.7483 -0.0398
N -2.1246 -4.2041 0.4797
H 1.0403 1.1121 2.6848
H -0.7408 -0.6035 2.6293
C 3.4035 5.0014 0.1001
C 0.1617 -0.7340 2.0291
H 3.5781 7.1454 -0.0123
H -1.2469 -4.4186 -1.4717
O 1.9526 1.6893 0.2584
H 0.4042 -1.8026 2.0410
N -1.1683 -1.8871 -0.9231
H -2.2346 -0.8689 0.5251
H 0.9694 -0.1485 -1.2884
C -4.1741 -2.4952 -2.4853
C 2.5788 -0.0882 1.7774
C 1.3199 0.0577 2.6263
H 1.5211 -0.2777 3.6441
H -0.3784 0.7519 0.5928
C 2.9294 6.2923 0.1189
C -2.1547 -4.0647 -0.9708
H -2.9964 -4.6453 -1.3506
C -1.2750 -1.0614 0.0337
C -0.1022 -0.3083 0.5793
H -1.2624 -3.8180 0.8415
C 2.4629 3.9861 0.2764
H 1.1125 7.4428 0.3532
C -2.6812 -2.5127 -2.8612
H -4.6126 -3.4890 -2.5537
N 1.1638 4.2025 0.4704
H -3.8239 -1.0283 -0.9071
H -4.2925 -2.6014 -0.2173
H 1.4196 -1.5338 -0.3167

Structure: NC[C@]1(/N=C/[C@H]2CCC[C@H](OC(=O)c3cccnn3)C2)CC[C@H]1Cl

46
C14H26N4O2
C -0.4820 -1.2838 1.2830
H -1.4051 -3.2445 -3.8699
C -1.8707 0.0994 -0.3026
H 2.8984 3.2186 2.7530
C -0.0267 0.6583 2.8881
H 0.8942 -1.3990 -4.8614
H 1.4651 0.4846 0.5159
H -1.7230 2.0376 -0.9751
H 0.5144 -1.7213 1.3761
H -1.1669 -2.1043 1.0756
C 2.3025 2.3473 2.4832
C -0.8694 -0.5793 2.5831
H -2.7768 1.1358 -1.8100
N 2.1151 1.5240 3.6719
H 1.0650 3.3985 1.0683
H 1.8946 -0.3034 2.5977
H -2.3907 -0.7809 -0.6739
H 1.4455 -2.7056 -2.8242
C -0.3312 -2.0968 -1.6934
O -0.3398 0.5892 -3.6995
H -0.8199 0.8219 -2.8767
N -0.9600 -0.6597 -4.0530
H 0.1368 -3.8062 -4.6886
H -2.3971 0.4471 0.5882
N -1.8674 1.1151 -1.3665
C 0.0224 1.6024 1.6770
H -0.4907 1.2050 3.7139
H 2.8459 1.8122 1.6898
H 0.7531 -0.4188 -1.6554
C -0.3590 -3.0717 -4.0742
C 1.3805 0.3026 3.3584
C -0.4481 -0.3364 0.0773
H -1.9205 -0.2857 2.5421
C 0.0744 -1.6404 -4.1938
H 0.4810 3.4192 2.7337
H -0.7884 -1.2902 3.4088
H 1.3105 -0.3033 4.2626
C 0.4075 -2.4352 -2.9596
N 0.1808 -1.0022 -1.0651
H -1.3593 -0.4825 -4.9681
C 0.9416 2.7916 1.9685
C 0.4454 0.8606 0.4098
H 0.4602 1.5536 -0.4371
H -0.9898 1.9921 1.5201
O -1.2664 -2.7536 -1.2679
H 3.0139 1.2882 4.0699

Structure: NC[C@]1(NC(=O)[C@H]2C[C@H]2NO)CC[C@H]2CNCC[C@H]2C1